# Reaction enthalpies from bond strengths, calculated (gas phase, 298.15 K, bond dissociation enthalpies in kcal/mol, from a machine-learned potential, ±0.5 kcal/mol)

CCc1csc(Br)n1 + Cl → CCc1csc(Cl)n1 + Br; broken C-Br in CCc1csc(Br)n1 78.3, Cl-H in Cl 103.0; formed C-Cl in CCc1csc(Cl)n1 93.0, Br-H in Br 87.2; ΔH 181.3 - 180.2 = 1.1 kcal/mol